Reaction enthalpies from bond strengths (calculated, gas phase, 298.15 K, bond dissociation enthalpies in kJ/mol, from a machine-learned potential, ±2 kJ/mol):

CCCC(=S)OCS(C)(=O)=O + CCl → CC + CS(=O)(=O)COC(=S)CCCl; broken C-C in CCCC(=S)OCS(C)(=O)=O 377, C-Cl in CCl 350; formed C-C in CC 377, C-Cl in CS(=O)(=O)COC(=S)CCCl 357; ΔH 727 - 734 = -7 kJ/mol

CCOC(=S)CSC + ClCl → CCl + CSCC(=S)OCCl; broken C-C in CCOC(=S)CSC 379, Cl-Cl in ClCl 242; formed C-Cl in CCl 350, C-Cl in CSCC(=S)OCCl 341; ΔH 621 - 691 = -70 kJ/mol

CN(C)CC(=S)OCBr + [H][H] → Br + COC(=S)CN(C)C; broken Br-C in CN(C)CC(=S)OCBr 280, H-H in [H][H] 435; formed Br-H in Br 365, C-H in COC(=S)CN(C)C 415; ΔH 715 - 780 = -65 kJ/mol